Calculated positions (Å) and forces (kcal/mol/Å, ±0.2), one bond to hydrogen stretched or pressed. Atoms in the order of the SMILES, hydrogens last

| molecule | bond | relaxed length (Å) | length (Å) | force on H, away from its neighbour (kcal/mol/Å) | energy above the relaxed shape (kcal/mol) |
| --- | --- | --- | --- | --- | --- |
| C=C/C=C/C(=O)C=C | C1–H10 | 1.079 | 0.949 | 156.4 | 8.9 |
| CC(=O)N(C)CB(O)O | C5–H15 | 1.093 | 0.961 | 144.6 | 8.3 |

C=C/C=C/C(=O)C=C

atom x y z Fx Fy Fz
C1 -0.564 -2.354 -2.763 -61.0 81.9 112.4
C2 0.191 -1.579 -1.974 -2.8 0.6 1.3
C3 -0.360 -0.788 -0.895 0.8 0.3 0.5
C4 0.374 -0.007 -0.085 -0.1 0.0 0.0
C5 -0.255 0.778 1.000 -0.1 0.2 0.1
O6 -1.457 0.754 1.203 0.0 0.0 0.0
C7 0.661 1.602 1.835 0.5 0.0 0.1
C8 0.195 2.351 2.836 0.0 -0.1 -0.2
H9 -1.635 -2.416 -2.619 -0.1 1.4 1.8
H10 -0.185 -2.866 -3.467 62.7 -84.3 -115.8
H11 1.262 -1.528 -2.132 0.3 0.0 0.0
H12 -1.432 -0.828 -0.727 0.3 0.0 -0.2
H13 1.448 0.064 -0.212 -0.2 0.0 -0.1
H14 1.718 1.573 1.604 -0.3 0.0 0.1
H15 0.852 2.952 3.446 -0.1 0.0 0.0
H16 -0.866 2.363 3.047 0.0 0.0 0.0

CC(=O)N(C)CB(O)O

atom x y z Fx Fy Fz
C1 -0.762 -1.034 -2.191 0.9 -0.7 -0.2
C2 -0.108 -0.960 -0.832 -0.3 0.9 -0.1
O3 0.777 -1.764 -0.523 0.5 -0.6 0.1
N4 -0.513 -0.005 0.025 2.2 -2.5 -0.6
C5 -1.518 0.994 -0.272 113.3 26.8 -73.3
C6 0.024 -0.004 1.396 0.1 -0.7 0.0
B7 1.547 0.452 1.493 0.2 0.6 0.3
O8 1.848 1.494 2.322 0.3 -0.3 -0.3
O9 2.526 -0.168 0.799 0.2 0.3 0.2
H10 -0.356 -1.904 -2.696 -0.2 0.2 0.3
H11 -1.843 -1.129 -2.115 -0.3 0.0 -0.1
H12 -0.538 -0.147 -2.781 0.0 0.2 -0.1
H13 -1.142 1.982 -0.006 2.0 0.3 -2.0
H14 -1.762 0.994 -1.328 2.0 0.8 -0.7
H15 -2.319 0.830 0.233 -120.1 -25.6 76.4
H16 -0.070 -1.017 1.797 0.0 0.4 -0.1
H17 -0.614 0.647 1.990 -0.1 0.2 0.2
H18 2.794 1.662 2.331 -0.4 -0.1 0.1
H19 2.142 -0.899 0.283 -0.2 -0.4 -0.3